Computed bonds broken and formed (gas phase, 298.15 K, bond dissociation enthalpies in kcal/mol, from a machine-learned potential, ±0.6 kcal/mol)

Cc1cccc(OCO)c1 + CCl -> C + Cc1cccc(OCO)c1Cl; broken H-C in Cc1cccc(OCO)c1 112.6, C-Cl in CCl 83.6; formed H-C in C 104.7, C-Cl in Cc1cccc(OCO)c1Cl 95.9; ΔH 196.2 - 200.6 = -4.4 kcal/mol

Cc1cccc(OCS(C)(=O)=O)c1 + BrBr -> CS(=O)(=O)COc1cccc(Br)c1 + CBr; broken C-C in Cc1cccc(OCS(C)(=O)=O)c1 103.6, Br-Br in BrBr 46.0; formed C-Br in CS(=O)(=O)COc1cccc(Br)c1 81.9, C-Br in CBr 70.2; ΔH 149.6 - 152.1 = -2.5 kcal/mol

Cc1cccc(OCS)c1 + OO -> OCS + Cc1cccc(OO)c1; broken C-O in Cc1cccc(OCS)c1 59.5, O-O in OO 50.1; formed C-O in OCS 89.1, O-O in Cc1cccc(OO)c1 22.2; ΔH 109.6 - 111.3 = -1.7 kcal/mol

Cc1cccc(OCc2ccccc2)c1 + F -> CF + c1ccc(COc2ccccc2)cc1; broken C-C in Cc1cccc(OCc2ccccc2)c1 103.0, F-H in F 136.3; formed C-F in CF 110.3, C-H in c1ccc(COc2ccccc2)cc1 112.4; ΔH 239.3 - 222.7 = 16.6 kcal/mol

ClCOc1cccc(Cl)c1 + O -> OCCl + Oc1cccc(Cl)c1; broken C-O in ClCOc1cccc(Cl)c1 66.2, O-H in O 118.6; formed C-O in OCCl 94.6, O-H in Oc1cccc(Cl)c1 88.5; ΔH 184.8 - 183.1 = 1.7 kcal/mol

FC(F)(F)COc1cccc(C2CC2)c1 + O -> OCC(F)(F)F + Oc1cccc(C2CC2)c1; broken C-O in FC(F)(F)COc1cccc(C2CC2)c1 65.2, O-H in O 118.6; formed C-O in OCC(F)(F)F 95.1, O-H in Oc1cccc(C2CC2)c1 87.4; ΔH 183.8 - 182.5 = 1.3 kcal/mol